**Reaction energies, calculated (isolated molecules, 298.15 K, from a machine-learned potential, ±3 kJ/mol)**

reaction: ΔH (kJ/mol) | ΔG (kJ/mol) | log10 K
COC(=O)c1ccnc(F)n1 + nitric acid (O[N+](=O)[O-]) -> COC(=O)c1cc([N+](=O)[O-])nc(F)n1 + water (O): -99.4 | -93.6 | 16.4
COC(=O)c1ccnc(F)n1 + water (O) -> methanol (CO) + O=C(O)c1ccnc(F)n1: 13.4 | 9.6 | -1.7
COC(=O)c1ccnc(N(C)C)n1 + chlorine (ClCl) -> COC(=O)c1nc(N(C)C)ncc1Cl + hydrogen chloride (Cl): -97.9 | -96.8 | 17.0
COC(=O)c1ccnc(N(C)C)n1 + chlorine (ClCl) -> COC(=O)c1cc(Cl)nc(N(C)C)n1 + hydrogen chloride (Cl): -131.1 | -129.1 | 22.6
COC(=O)c1ccnc(OC(C)=O)n1 + nitric acid (O[N+](=O)[O-]) -> COC(=O)c1cc([N+](=O)[O-])nc(OC(C)=O)n1 + water (O): -103.1 | -97.1 | 17.0
COC(=O)c1ccnc(OC(C)=O)n1 + chlorine (ClCl) -> COC(=O)c1ccnc(OC(=O)CCl)n1 + hydrogen chloride (Cl): -93.8 | -90.0 | 15.8
COC(=O)c1ccnc(OC)n1 + chlorine (ClCl) -> COC(=O)c1cc(Cl)nc(OC)n1 + hydrogen chloride (Cl): -127.3 | -125.0 | 21.9
COC(=O)c1ccnc(OC)n1 + chlorine (ClCl) -> COC(=O)c1ccnc(OCCl)n1 + hydrogen chloride (Cl): -120.8 | -117.9 | 20.7
COC(=O)c1ccnc(S)n1 + chlorine (ClCl) -> COC(=O)c1nc(S)ncc1Cl + hydrogen chloride (Cl): -96.4 | -95.0 | 16.7
COC(=O)c1ccnc(S)n1 + nitric acid (O[N+](=O)[O-]) -> COC(=O)c1cc([N+](=O)[O-])nc(S)n1 + water (O): -105.5 | -99.6 | 17.5
COC(=O)c1ccncn1 + nitric acid (O[N+](=O)[O-]) -> COC(=O)c1ncncc1[N+](=O)[O-] + water (O): -87.1 | -81.3 | 14.2